Calculated conformers of CS(=O)(=O)[C@H]1C[C@@H]2CCOOC[C@]21/C=N/O (isolated molecules, atoms numbered as in the SMILES, hydrogens last, from a machine-learned potential, ±0.1 kcal/mol)

| conformer | shape | energy above the lowest (kcal/mol) |
| --- | --- | --- |
| 1 | C1-S2-C5-C6 75°; C12-C13-C14-N15 139°; C14-N15-O16-H31 178° | 0.00 |
| 2 | C1-S2-C5-C6 -180°; C12-C13-C14-N15 135°; C14-N15-O16-H31 180° | 0.94 |
| 3 | C1-S2-C5-C6 -47°; C12-C13-C14-N15 138°; C14-N15-O16-H31 177° | 2.52 |